Electron affinities of radicals, computed (gas phase, 298.15 K, ±1.8 kJ/mol)

radical           anion              electron affinity (kJ/mol)
C=CC[N]C=C        C=CC[N-]C=C        136.3
CCCC([NH])(N)C#N  CCCC([NH-])(N)C#N  189.9